## Electron affinities of radicals (computed, gas phase, 298.15 K, ±0.5 kcal/mol)

{"radical": "CC(C)([CH]C=O)C1CC1", "anion": "CC(C)([CH-]C=O)C1CC1", "electron_affinity_kcal_per_mol": 46.3}